Calculated bonds broken and formed (isolated molecules, 298.15 K, bond dissociation enthalpies in kJ/mol, from a machine-learned potential, ±2 kJ/mol)

C=CCOC(=O)c1cccc(C)c1 + water, O → C=CCOC(=O)c1cccc(O)c1 + methane, C
Broken: C-C in C=CCOC(=O)c1cccc(C)c1 433.4, O-H in water, O 496.4
Formed: C-O in C=CCOC(=O)c1cccc(O)c1 468.3, C-H in methane, C 438.0
ΔH = 929.8 - 906.3 = 23.5 kJ/mol